Calculated proton affinities (isolated molecules, 298.15 K, from a machine-learned potential, ±0.5 kcal/mol)

N#CC(N)C(=O)OCCl:

ion formed: atom | proton affinity (kcal/mol)
N#CC([NH3+])C(=O)OCCl: N | 199.3
N#CC(N)C(=[OH+])OCCl: O | 190.1
[NH+]#CC(N)C(=O)OCCl: N | 187.0

C=CCNC(=O)C(CBr)OC(C)=O:

C=CCNC(=[OH+])C(CBr)OC(C)=O: O | 215.7

CNc1cc(N(Cc2nncc3nccnc23)[Si](C)(C)C)on1:

CNc1cc(N(Cc2nncc3nccnc23)[Si](C)(C)C)o[nH+]1: N | 236.8
CNc1cc(N(Cc2[nH+]ncc3nccnc23)[Si](C)(C)C)on1: N | 231.2
CNc1cc([NH+](Cc2nncc3nccnc23)[Si](C)(C)C)on1: N | 225.3
CNc1cc(N(Cc2n[nH+]cc3nccnc23)[Si](C)(C)C)on1: N | 225.1
C[NH2+]c1cc(N(Cc2nncc3nccnc23)[Si](C)(C)C)on1: N | 221.0
CNc1cc(N(Cc2nncc3ncc[nH+]c23)[Si](C)(C)C)on1: N | 219.3
CNc1cc(N(Cc2nncc3[nH+]ccnc23)[Si](C)(C)C)on1: N | 207.4

CN(C)c1cc(C(C)(C)C)ccc1[N+](=O)[O-]:

C[NH+](C)c1cc(C(C)(C)C)ccc1[N+](=O)[O-]: N | 229.4

C=CC(=O)C[SiH3]:

C=CC(=[OH+])C[SiH3]: O | 203.8

CC(C)(C)c1nccc(Cl)n1:

CC(C)(C)c1nc(Cl)cc[nH+]1: N | 219.3
CC(C)(C)c1nccc(Cl)[nH+]1: N | 216.1

NCc1cnc(N)o1:

NCc1c[nH+]c(N)o1: N | 224.7
Nc1ncc(C[NH3+])o1: N | 217.6
NCc1cnc([NH3+])o1: N | 196.8

COC1(C)CC1:

C[OH+]C1(C)CC1: O | 195.8